Enthalpies of isomers (computed, isolated molecules, 298.15 K)

C6H8BrF6N3O3S2 (±0.013 eV)

isomer: ΔH relative to the lowest isomer listed (eV)
- NN[C@@]1(Br)[C@H](S(N)(=O)=O)SC[C@@]1(OC(F)(F)F)C(F)(F)F: 0.000
- NN[C@@]1(Br)[C@H](S(N)(=O)=O)SC[C@]1(OC(F)(F)F)C(F)(F)F: 0.130
- NN[C@@]1(Br)[C@@H](S(N)(=O)=O)SC[C@]1(OC(F)(F)F)C(F)(F)F: 0.171
- NN[C@@]1(Br)[C@@H](S(N)(=O)=O)SC[C@@]1(OC(F)(F)F)C(F)(F)F: 0.216

C9H16O3Si (±0.02 eV)

- C[Si](C)(C)[C@@H]1CC[C@H](C(=O)O)C1=O: 0.000
- CC(=O)CC(=O)C(=O)C[Si](C)(C)C: 0.828
- CC(=O)O[C@@H](C=O)/C=C/[Si](C)(C)C: 1.408
- C[Si](C)(C)[C@@H]1COC(=O)[C@H]1[C@@H]1CO1: 1.756
- CC(=O)[C@@H](O)/C=C/C(=O)[Si](C)(C)C: 1.822
- CC#CCOC(=O)OC[Si](C)(C)C: 2.408
- C[Si](C)(C)C(=O)CCC(=O)[C@@H]1CO1: 2.450
- C[Si](C)(C)[C@@H](O)/C=C/C(=O)[C@@H]1CO1: 2.913

C11H10ClNO2 (±0.011 eV)

- CC(=O)O/C=C/C=N/c1ccc(Cl)cc1: 0.000
- CC(=O)O/C=C\C=N\c1ccc(Cl)cc1: 0.022
- CC(=O)O/C=C/C=N\c1ccc(Cl)cc1: 0.105
- CC(=O)O/C=C\C=N/c1ccc(Cl)cc1: 0.140

C11H25OPSSi (±0.011 eV)

- COC[Si@@](C)(C[P@](C)CSC)C1CCC1: 0.000
- COC[Si@@](C)(C[P@@](C)CSC)C1CCC1: 0.010